# Geometry of O=C(O)[C@H]1O[C@H]2CCCN[C@@]23SCCC[C@@H]13, C11H17NO3S (calculated, isolated molecules, Å, at the energy minimum)

Rotational constants (GHz): 0.831, 0.453, 0.378

33
O=C(O)[C@H]1O[C@H]2CCCN[C@@]23SCCC[C@@H]13 C11H17NO3S
C -0.0263 -0.4987 0.1023
H 1.4162 2.3360 -1.4607
C 1.8553 1.3473 -1.5880
H 0.9708 -2.0956 -0.6798
H 0.7068 1.5753 2.4349
S -0.6856 0.2890 -1.4377
C 0.3273 1.4815 1.4161
C 1.1140 0.3437 0.6834
H -1.3378 -2.3622 -1.3655
C 0.4466 2.8692 0.8094
H -2.9932 -2.9326 0.3070
C -1.0590 -0.3090 1.2055
H 1.5480 -0.2811 1.4677
H -1.2895 2.6052 0.1975
N 0.2359 -1.9105 -0.0090
C 0.8760 0.4590 -2.3313
H 1.2984 -0.5324 -2.5145
H 2.9128 1.4336 0.2840
O -1.0512 1.0879 1.4521
H 2.7563 1.4756 -2.1915
C 2.2575 0.7434 -0.2470
H -0.6496 -0.8247 2.0843
O 1.4576 3.5119 0.9075
H -2.8178 -0.4719 -0.0168
C -2.0937 -2.4205 0.6472
H 2.8430 -0.1613 -0.4390
C -0.9799 -2.6537 -0.3722
H -0.7243 -3.7119 -0.3992
H -3.0933 -0.7973 1.6961
H 0.6043 0.8808 -3.2977
H -1.8013 -2.8700 1.5984
O -0.6361 3.3230 0.1803
C -2.3882 -0.9291 0.8761